Geometry (calculated, gas phase, Å, at the energy minimum):

COC(=O)c1nc(/C=N\O)cs1, C6H6N2O3S:

Rotational constants (GHz): 2.075, 0.423, 0.352

18
C6H6N2O3S
O 1.05 -2.92 -0.30
H 4.05 -1.57 1.36
H -0.35 2.94 0.59
H -3.88 3.45 -0.80
C 0.05 -0.78 -0.18
N -2.17 3.33 -0.09
H 2.94 -2.96 1.51
H 3.62 -2.56 -0.07
S -1.39 -1.32 -0.94
C -1.21 2.50 0.11
C -1.11 1.08 -0.20
C 1.14 -1.76 0.04
H -3.00 0.50 -1.18
C 3.27 -2.15 0.87
N 0.07 0.47 0.16
O -3.26 2.72 -0.72
C -2.02 0.25 -0.81
O 2.20 -1.23 0.64

C[C@H]1CCC[C@H](OC[C@]23CC[C@@H](/C=N/O)[C@@H]2CCCN3)CC1, C18H32N2O2:

Rotational constants (GHz): 0.397, 0.145, 0.121

54
C18H32N2O2
H 2.27 2.54 2.45
H -4.14 -1.84 -2.60
C 0.18 2.11 0.99
C -0.18 0.68 1.38
H -0.80 -1.82 1.05
H 0.31 0.35 -2.05
H -2.40 -0.18 -1.94
C -0.61 -2.12 -1.03
H -1.23 0.66 1.71
C -2.15 -0.96 -2.67
C 1.45 2.94 3.06
H 2.73 4.14 4.33
H 0.99 -3.46 -1.52
H -0.60 -2.32 -3.12
N -1.51 -3.26 -0.89
H 2.61 -0.58 -6.29
H -0.55 2.43 0.25
H 1.15 2.07 0.48
C 0.75 -0.26 -4.01
H 2.28 -1.83 -2.57
O -0.06 -0.09 0.19
H -2.92 -2.84 -3.37
O 1.79 -0.23 -5.95
C 0.68 0.09 2.49
H -1.95 -0.85 0.13
N 1.80 -0.66 -4.61
H 1.09 4.75 4.18
H -0.68 3.13 2.70
C -0.92 -1.20 0.16
H 2.15 1.65 4.62
C 0.88 -2.49 -1.03
C 1.19 1.95 4.20
C 0.25 3.12 2.12
H -3.31 -2.35 -0.39
H 2.23 4.95 2.85
C -0.75 -1.48 -2.42
H 1.28 -2.59 -0.02
H 0.32 4.11 1.67
C 0.37 0.71 3.86
H 0.54 -0.04 4.64
H -1.19 -3.99 -1.52
C -3.10 -2.16 -2.53
H -2.25 -0.52 -3.66
C 0.49 -0.59 -2.58
H -0.69 0.94 3.89
H 2.17 -0.73 -1.20
H 0.47 -0.98 2.53
H 1.73 0.19 2.23
H 0.02 0.34 -4.55
H 0.67 2.49 5.01
C 1.91 4.27 3.64
C -2.90 -2.93 -1.22
H -3.46 -3.86 -1.24
C 1.59 -1.39 -1.85

NC(=O)c1ccc(Cl)cn1, C6H5ClN2O:

Rotational constants (GHz): 3.879, 0.579, 0.503

15
C6H5ClN2O
C -0.27 -0.24 -0.35
N 0.07 -1.10 -2.56
C 0.74 1.02 1.82
C -1.10 -0.03 0.74
C -0.82 -0.94 -1.56
C -0.59 0.61 1.86
H -0.23 -1.54 -3.41
H 1.00 -0.75 -2.45
Cl 1.46 1.82 3.16
H -2.12 -0.38 0.70
H -1.19 0.80 2.73
N 1.01 0.15 -0.39
H 2.54 1.09 0.64
C 1.50 0.77 0.68
O -1.98 -1.31 -1.60

CO[C@H]1CC[C@H](N)[C@H]1NO, C6H14N2O2:

Rotational constants (GHz): 1.523, 1.233, 0.793

24
C6H14N2O2
O 1.04 0.10 1.25
H -0.67 -1.00 1.53
H -1.13 -1.21 -0.88
C -0.19 -0.73 -0.59
H 0.94 -0.75 3.13
N 0.89 -1.65 -0.89
C -0.06 0.55 -1.40
C -0.28 -0.24 0.85
H -0.20 1.16 -3.34
H 0.30 -0.37 -3.17
H 0.63 -3.53 -0.82
H 0.51 0.98 3.06
H 1.72 -1.27 -0.44
N -0.35 0.32 -2.81
O 0.65 -2.86 -0.14
C -1.08 1.47 -0.73
H -2.03 1.33 -1.24
H -2.20 0.76 1.00
H 2.20 0.47 2.85
H 0.95 0.95 -1.23
C -1.18 1.01 0.74
H -0.84 1.77 1.44
C 1.17 0.21 2.65
H -0.81 2.52 -0.82